**Tautomeric equilibria (calculated, gas phase, 298.15 K, machine-learned potential, ±0.5 kcal/mol)**

tautomer A: tautomer B, ΔH (A to B) (kcal/mol), ΔG (A to B) (kcal/mol), B at equilibrium (%)
FC(F)(F)c1ccc[nH]c1=S: FC(F)(F)c1cccnc1S, -2.6, -2.9, >99